# Computed bond dissociation enthalpies (isolated molecules, 298.15 K, some bonds left out, ±2 kJ/mol)

## CN(C)C(O)C(=O)OC[N+](=O)[O-]

| bond | radicals formed | bond dissociation enthalpy (kJ/mol) |
| --- | --- | --- |
| C-N | [CH2]OC(=O)C(O)N(C)C + O=[N+][O-] | 245 |
| C-N | C[N]C + O=C([CH]O)OC[N+](=O)[O-] | 284 |
| C-O | CN(C)[CH]C(=O)OC[N+](=O)[O-] + hydroxyl radical, [OH] | 327 |
| C-H | CN(C)[C](O)C(=O)OC[N+](=O)[O-] + hydrogen atom, [H] | 331 |
| C-N | methyl radical, [CH3] + C[N]C(O)C(=O)OC[N+](=O)[O-] | 342 |
| C-C | CN(C)[CH]O + O=[C]OC[N+](=O)[O-] | 378 |
| C-H | [CH2]N(C)C(O)C(=O)OC[N+](=O)[O-] + hydrogen atom, [H] | 396 |
| C-O | CN(C)C(O)[C]=O + [O]C[N+](=O)[O-] | 415 |
| C-H | CN(C)C(O)C(=O)O[CH][N+](=O)[O-] + hydrogen atom, [H] | 419 |
| O-H | CN(C)C([O])C(=O)OC[N+](=O)[O-] + hydrogen atom, [H] | 457 |

## CC(C)(C)COC(=O)Oc1cc(C=O)cs1

| bond | radicals formed | bond dissociation enthalpy (kJ/mol) |
| --- | --- | --- |
| C-O | CC(C)(C)CO[C]=O + [O]c1cc(C=O)cs1 | 269 |
| C-C | methyl radical, [CH3] + C[C](C)COC(=O)Oc1cc(C=O)cs1 | 369 |
| C-C | tert-butyl radical, C[C](C)C + [CH2]OC(=O)Oc1cc(C=O)cs1 | 373 |
| C-H | CC(C)(C)COC(=O)Oc1cc([C]=O)cs1 + hydrogen atom, [H] | 375 |
| C-O | [CH2]C(C)(C)C + [O]C(=O)Oc1cc(C=O)cs1 | 387 |
| C-H | CC(C)(C)[CH]OC(=O)Oc1cc(C=O)cs1 + hydrogen atom, [H] | 417 |
| C-O | CC(C)(C)COC([O])=O + O=Cc1c[c]sc1 | 419 |
| C-C | CC(C)(C)COC(=O)Oc1c[c]cs1 + formyl radical, [CH]=O | 426 |
| C-O | CC(C)(C)C[O] + O=[C]Oc1cc(C=O)cs1 | 428 |
| C-H | [CH2]C(C)(C)COC(=O)Oc1cc(C=O)cs1 + hydrogen atom, [H] | 430 |
| C-H | CC(C)(C)COC(=O)Oc1cc(C=O)[c]s1 + hydrogen atom, [H] | 490 |
| C-H | CC(C)(C)COC(=O)Oc1[c]c(C=O)cs1 + hydrogen atom, [H] | 494 |

## C=CCC=NCSC

| bond | radicals formed | bond dissociation enthalpy (kJ/mol) |
| --- | --- | --- |
| C-S | [CH2]N=CCC=C + C[S] | 257 |
| C-N | C=CCC=[N] + [CH2]SC | 282 |
| C-S | C=CCC=NC[S] + methyl radical, [CH3] | 311 |
| C-C | allyl radical, [CH2]C=C + [CH]=NCSC | 318 |
| C-H | C=C[CH]C=NCSC + hydrogen atom, [H] | 331 |
| C-H | C=CCC=N[CH]SC + hydrogen atom, [H] | 345 |
| C-C | vinyl radical, [CH]=C + [CH2]C=NCSC | 371 |
| C-H | [CH2]SCN=CCC=C + hydrogen atom, [H] | 396 |
| C-H | C=CC[C]=NCSC + hydrogen atom, [H] | 409 |
| C-H | C=[C]CC=NCSC + hydrogen atom, [H] | 452 |
| C-H | [CH]=CCC=NCSC + hydrogen atom, [H] | 466 |

## CSCNS(=O)(=O)CBr

| bond | radicals formed | bond dissociation enthalpy (kJ/mol) |
| --- | --- | --- |
| C-Br | [CH2]S(=O)(=O)NCSC + bromine atom, [Br] | 287 |
| C-S | C[S] + [CH2]NS(=O)(=O)CBr | 290 |
| C-S | CSCN[S](=O)=O + [CH2]Br | 295 |
| C-S | methyl radical, [CH3] + O=S(=O)(CBr)NC[S] | 318 |
| N-S | CSC[NH] + O=[S](=O)CBr | 322 |
| C-N | [CH2]SC + [NH]S(=O)(=O)CBr | 351 |
| C-H | CS[CH]NS(=O)(=O)CBr + hydrogen atom, [H] | 385 |
| C-H | [CH2]SCNS(=O)(=O)CBr + hydrogen atom, [H] | 399 |
| C-H | CSCNS(=O)(=O)[CH]Br + hydrogen atom, [H] | 414 |
| N-H | CSC[N]S(=O)(=O)CBr + hydrogen atom, [H] | 430 |

## CC(=O)COC(=O)C(O)Br

| bond | radicals formed | bond dissociation enthalpy (kJ/mol) |
| --- | --- | --- |
| C-Br | CC(=O)COC(=O)[CH]O + bromine atom, [Br] | 232 |
| C-C | acetyl radical, C[C]=O + [CH2]OC(=O)C(O)Br | 344 |
| C-C | methyl radical, [CH3] + O=[C]COC(=O)C(O)Br | 361 |
| C-H | CC(=O)COC(=O)[C](O)Br + hydrogen atom, [H] | 371 |
| C-C | CC(=O)CO[C]=O + O[CH]Br | 378 |
| C-O | CC(=O)COC(=O)[CH]Br + hydroxyl radical, [OH] | 384 |
| C-H | CC(=O)[CH]OC(=O)C(O)Br + hydrogen atom, [H] | 388 |
| C-H | [CH2]C(=O)COC(=O)C(O)Br + hydrogen atom, [H] | 402 |
| C-O | CC(=O)C[O] + O=[C]C(O)Br | 423 |
| O-H | CC(=O)COC(=O)C([O])Br + hydrogen atom, [H] | 465 |

## CC(C)(C)CC(O)CCl

| bond | radicals formed | bond dissociation enthalpy (kJ/mol) |
| --- | --- | --- |
| C-C | [CH2]C(C)(C)C + O[CH]CCl | 355 |
| C-C | methyl radical, [CH3] + C[C](C)CC(O)CCl | 358 |
| C-C | CC(C)(C)C[CH]O + [CH2]Cl | 358 |
| C-C | tert-butyl radical, C[C](C)C + [CH2]C(O)CCl | 360 |
| C-Cl | [CH2]C(O)CC(C)(C)C + chlorine atom, [Cl] | 363 |
| C-H | CC(C)(C)C[C](O)CCl + hydrogen atom, [H] | 383 |
| C-O | CC(C)(C)C[CH]CCl + hydroxyl radical, [OH] | 393 |
| C-H | CC(C)(C)[CH]C(O)CCl + hydrogen atom, [H] | 416 |
| C-H | CC(C)(C)CC(O)[CH]Cl + hydrogen atom, [H] | 416 |
| C-H | [CH2]C(C)(C)CC(O)CCl + hydrogen atom, [H] | 426 |
| O-H | CC(C)(C)CC([O])CCl + hydrogen atom, [H] | 448 |